Bonds broken and formed, computed (gas phase, 298.15 K, bond dissociation enthalpies in kcal/mol, ±0.6 kcal/mol)

COCC(=O)N(C)CN(C)C + chlorine (ClCl) -> COCC(=O)N(C)CN(C)CCl + hydrogen chloride (Cl): ΔH -34.0 kcal/mol
  broken: C-H in COCC(=O)N(C)CN(C)C 93.9, Cl-Cl in chlorine (ClCl) 57.8
  formed: C-Cl in COCC(=O)N(C)CN(C)CCl 82.7, H-Cl in hydrogen chloride (Cl) 103.0